## Bonds broken and formed (computed, gas phase, 298.15 K, bond dissociation enthalpies in kJ/mol, from a machine-learned potential, ±2 kJ/mol)

CS(=O)(=O)C=CBr + hydrogen peroxide (OO) -> OC=CBr + CS(=O)(=O)O
Broken: C-S in CS(=O)(=O)C=CBr 327.8, O-O in hydrogen peroxide (OO) 209.5
Formed: C-O in OC=CBr 462.1, S-O in CS(=O)(=O)O 378.3
ΔH = 537.3 - 840.4 = -303.1 kJ/mol